# Calculated isomers (isolated molecules, 298.15 K)

## C8H9N7O2S (±0.8 kcal/mol)

| isomer | relative enthalpy (kcal/mol) |
| --- | --- |
| CCOc1ncc(/N=N/c2n[nH]nc2/C=N/O)s1 | 64.1 |
| O=S(=O)(Cc1nnn[nH]1)c1nncc2c1CCN2 | 31.6 |
| NC[C@@]1(OC(=O)n2ncnn2)CCc2nnsc21 | 23.2 |
| N#CC(=O)NCc1nnn(C(=O)N[C@@H]2CCS2)n1 | 7.5 |
| O=C(Nc1nnns1)Nc1nnccc1CCO | 0.0 |

## C14H15F3N2O3 (±0.3 kcal/mol)

| isomer | relative enthalpy (kcal/mol) |
| --- | --- |
| O=[N+]([O-])c1ccccc1/C=N\[C@@H]1CCC[C@H](OC(F)(F)F)C1 | 4.4 |
| O=[N+]([O-])c1ccccc1/C=N/[C@@H]1CCC[C@@H](OC(F)(F)F)C1 | 0.1 |
| O=[N+]([O-])c1ccccc1/C=N/[C@@H]1CCC[C@H](OC(F)(F)F)C1 | 0.0 |

## C6H10O3S (±0.2 kcal/mol)

| isomer | relative enthalpy (kcal/mol) |
| --- | --- |
| COC(=O)/C(C)=C/[S@@](C)=O | 0.4 |
| COC(=O)/C(C)=C\[S@@](C)=O | 0.0 |

## C11H24N2S (±0.2 kcal/mol)

| isomer | relative enthalpy (kcal/mol) |
| --- | --- |
| CN(C)[C@@]1(C)CCC[C@H](S)C[C@H]1CN | 2.7 |
| CN(C)[C@@]1(C)CCC[C@@H](S)C[C@@H]1CN | 2.7 |
| CN(C)[C@@]1(C)CCC[C@@H](S)C[C@H]1CN | 1.5 |
| CN(C)[C@@]1(C)CCC[C@H](S)C[C@@H]1CN | 0.0 |

## C6H12O5S (±0.5 kcal/mol)

| isomer | relative enthalpy (kcal/mol) |
| --- | --- |
| CS(=O)(=O)CCCCC(=O)OO | 58.9 |
| COCC[C@@H](C(=O)O)S(C)(=O)=O | 14.7 |
| CS(=O)(=O)[C@@H](CCCO)C(=O)O | 4.1 |
| CS(=O)(=O)C[C@@H](CCO)C(=O)O | 3.2 |
| CC(=O)CCCCOS(=O)(=O)O | 0.0 |

## C14H22N4O2S (±0.3 kcal/mol)

| isomer | relative enthalpy (kcal/mol) |
| --- | --- |
| O=C(Nc1ccco1)N[C@@H]1CCN[C@H]2NCSCC[C@H]2C1 | 2.7 |
| O=C(Nc1ccco1)N[C@@H]1CCN[C@H]2NCSCC[C@@H]2C1 | 0.5 |
| O=C(Nc1ccco1)N[C@@H]1CCN[C@@H]2NCSCC[C@H]2C1 | 0.1 |
| O=C(Nc1ccco1)N[C@@H]1CCN[C@@H]2NCSCC[C@@H]2C1 | 0.0 |

## C18H31BrN2O3 (±0.3 kcal/mol)

| isomer | relative enthalpy (kcal/mol) |
| --- | --- |
| C[C@@H]1CC[C@@]2(O[C@@H]3C[C@H]4CCCCN[C@H]4[C@@H]3NO)OC[C@@H](Br)[C@H]2C1 | 2.9 |
| C[C@@H]1CC[C@@]2(O[C@H]3C[C@@H]4CCCCN[C@@H]4[C@@H]3NO)OC[C@@H](Br)[C@@H]2C1 | 0.6 |
| C[C@@H]1CC[C@@]2(O[C@@H]3C[C@H]4CCCCN[C@@H]4[C@@H]3NO)OC[C@@H](Br)[C@H]2C1 | 0.3 |
| C[C@@H]1CC[C@@]2(O[C@@H]3C[C@@H]4CCCCN[C@H]4[C@@H]3NO)OC[C@@H](Br)[C@H]2C1 | 0.0 |

## C16H23N3O (±0.3 kcal/mol)

| isomer | relative enthalpy (kcal/mol) |
| --- | --- |
| CN(C)[C@@]12CCCN[C@H]1C[C@@H]2NC(=O)c1ccccc1 | 16.8 |
| CN(C)[C@@]12CCCN[C@H]1C[C@H]2NC(=O)c1ccccc1 | 16.1 |
| CN(C)[C@@]12CCCN[C@@H]1C[C@@H]2NC(=O)c1ccccc1 | 1.8 |
| CN(C)[C@@]12CCCN[C@@H]1C[C@H]2NC(=O)c1ccccc1 | 0.0 |